Conformers, computed (gas phase, atoms numbered as in the SMILES, hydrogens last, from a machine-learned potential, ±0.4 kJ/mol)

**O=C/C=C/C=C\O**

| conformer | shape | ΔE (kJ/mol) |
| --- | --- | --- |
| 1 | O1-C2-C3-C4 -180°; C3-C4-C5-C6 -180°; C5-C6-O7-H13 180° | 0.00 |
| 2 | O1-C2-C3-C4 180°; C3-C4-C5-C6 180°; C5-C6-O7-H13 0° | 1.41 |
| 3 | O1-C2-C3-C4 0°; C3-C4-C5-C6 -180°; C5-C6-O7-H13 0° | 5.82 |
| 4 | O1-C2-C3-C4 -180°; C3-C4-C5-C6 -31°; C5-C6-O7-H13 -5° | 6.56 |
| 5 | O1-C2-C3-C4 0°; C3-C4-C5-C6 180°; C5-C6-O7-H13 180° | 9.38 |

**O=C/C=C\C=C/O**

| conformer | shape | ΔE (kJ/mol) |
| --- | --- | --- |
| 1 | O1-C2-C3-C4 -7°; C3-C4-C5-C6 26°; C5-C6-O7-H13 -27°; hydrogen bond O7-H···O1 1.57 Å | 0.00 |
| 2 | O1-C2-C3-C4 -179°; C3-C4-C5-C6 180°; C5-C6-O7-H13 179° | 5.06 |
| 3 | O1-C2-C3-C4 180°; C3-C4-C5-C6 -180°; C5-C6-O7-H13 0° | 6.30 |
| 4 | O1-C2-C3-C4 -177°; C3-C4-C5-C6 51°; C5-C6-O7-H13 4° | 12.07 |

**O=C/C=C\C=C\O**

| conformer | shape | ΔE (kJ/mol) |
| --- | --- | --- |
| 1 | O1-C2-C3-C4 0°; C3-C4-C5-C6 -180°; C5-C6-O7-H13 0° | 0.00 |
| 2 | O1-C2-C3-C4 -180°; C3-C4-C5-C6 180°; C5-C6-O7-H13 0° | 3.52 |
| 3 | O1-C2-C3-C4 180°; C3-C4-C5-C6 180°; C5-C6-O7-H13 -179° | 7.15 |
| 4 | O1-C2-C3-C4 170°; C3-C4-C5-C6 -40°; C5-C6-O7-H13 -4° | 17.76 |
| 5 | O1-C2-C3-C4 0°; C3-C4-C5-C6 0°; C5-C6-O7-H13 180° | 18.77 |

**C[C@@H]1CC[C@@H](C(F)(F)F)[C@H](CO)C1**

| conformer | shape | ΔE (kJ/mol) |
| --- | --- | --- |
| 1 | C4-C5-C6-F7 73°; C5-C10-C11-O12 -55°; C10-C11-O12-H26 87°; C1 on C2 equatorial; C6 on C5 equatorial; C11 on C10 equatorial | 0.00 |
| 2 | C4-C5-C6-F7 -165°; C5-C10-C11-O12 -176°; C10-C11-O12-H26 -170°; C1 on C2 equatorial; C6 on C5 equatorial; C11 on C10 equatorial | 5.04 |
| 3 | C4-C5-C6-F7 -168°; C5-C10-C11-O12 -56°; C10-C11-O12-H26 -75°; C1 on C2 equatorial; C6 on C5 equatorial; C11 on C10 equatorial | 5.83 |
| 4 | C4-C5-C6-F7 -168°; C5-C10-C11-O12 89°; C10-C11-O12-H26 -157°; C1 on C2 equatorial; C6 on C5 equatorial; C11 on C10 equatorial | 13.86 |
| 5 | C4-C5-C6-F7 73°; C5-C10-C11-O12 81°; C10-C11-O12-H26 63°; C1 on C2 equatorial; C6 on C5 equatorial; C11 on C10 equatorial | 15.83 |